Geometry, calculated (isolated molecules, Å, at the energy minimum)

28
C8H12F3N3OSi
H -1.516 4.311 1.805
H 2.407 -0.484 2.299
C -1.091 3.363 1.503
C -0.504 2.518 2.428
N -1.170 3.059 0.208
F -2.211 -1.736 -3.180
Si 0.950 -0.546 0.330
F -2.761 -2.572 -1.272
N 0.055 1.363 2.053
H 2.961 0.469 -0.654
H 0.266 -2.812 -0.462
H -1.330 2.207 -2.011
H 2.703 -1.153 -1.300
O -0.867 -1.430 -1.523
H -0.794 0.623 -1.754
C -0.261 -1.873 -0.280
C 0.015 1.032 0.755
H -0.466 2.770 3.479
N -0.709 1.596 -1.506
C -0.639 1.894 -0.166
C -1.734 -2.289 -2.077
H -1.048 -2.057 0.453
H 0.966 -1.426 2.634
H 2.278 -2.133 1.672
C 1.721 -1.218 1.877
F -1.165 -3.452 -2.402
H 1.742 0.206 -1.896
C 2.202 -0.228 -1.010

Structure: C[Si](C)(COC(F)(F)F)c1nccnc1N

30
C8H12F4N4OSi
H -1.887 -0.068 -2.440
H -0.965 -2.002 1.250
N -0.282 0.826 1.087
H -0.323 -0.224 -3.247
C 0.304 0.564 -0.089
F -3.830 -3.176 0.600
N 1.055 3.930 2.043
H 2.033 5.640 1.927
C 1.289 -2.151 -1.130
H 2.293 3.326 -0.294
O -1.804 -3.094 -0.322
F -2.198 -4.140 1.603
C -2.671 -3.814 0.395
H 0.987 -3.111 -1.550
H 2.019 -1.698 -1.802
H 1.777 -2.337 -0.174
H -1.343 -1.647 -3.013
C -1.015 -0.711 -2.559
C 1.572 2.612 0.070
F 1.828 1.189 -1.767
H -2.299 -1.203 0.417
Si -0.192 -1.045 -0.926
C -1.417 -1.827 0.274
N 0.009 1.924 1.774
N 2.246 4.655 1.872
H 2.914 4.425 2.597
C 1.243 1.469 -0.594
H 0.692 3.826 2.980
F -2.927 -4.933 -0.263
C 0.892 2.796 1.282

Structure: C[Si](C)(COC(F)(F)F)c1nnc(NN)cc1F

26
C6H9F5N4OSi
C 1.205 0.162 -0.767
C -3.071 -0.601 2.274
H -1.915 -2.173 -1.612
H -1.409 2.059 -1.227
N 2.060 0.020 -1.829
C 4.192 1.224 0.627
F -4.348 -0.922 2.161
C -1.122 -0.254 1.009
F 3.942 2.464 1.058
H -0.340 -2.684 -0.998
N 3.236 0.396 -1.424
H 5.077 1.205 -0.002
H -0.952 0.718 1.474
H -1.175 1.182 -2.742
O -2.533 -0.575 1.049
F 4.352 0.440 1.697
N 3.082 0.752 -0.153
H -0.561 -1.002 1.572
F -2.483 -1.496 3.075
C -1.539 1.094 -1.718
H -0.461 -1.929 -2.589
C -0.857 -1.915 -1.573
Si -0.630 -0.243 -0.809
N 1.845 0.626 0.304
H -2.606 0.871 -1.752
F -2.988 0.580 2.896

Structure: C[Si](C)(COC(F)(F)F)c1nnn(C(F)F)n1

41
C12H19FN4O3SSi
N -4.789 0.900 -1.276
C 4.627 -2.363 1.039
C 3.109 -1.422 -0.471
H -0.893 2.202 -3.237
H -0.179 4.442 -0.490
H 0.757 2.347 -2.623
N -4.233 -1.527 1.234
H -5.004 -2.075 0.871
F -3.539 2.504 -2.183
H 0.223 -2.484 0.390
Si -0.851 2.086 -0.775
O 0.508 -0.040 0.138
H -0.063 1.417 1.505
O -3.127 -2.407 1.403
H -1.850 4.320 -1.042
H 3.021 0.557 0.467
N 4.451 -1.897 -0.326
C 0.332 1.330 0.483
H -0.027 0.765 -2.676
C -3.626 1.483 -1.319
H 4.649 -2.628 -0.998
H -3.018 -2.432 2.357
H -1.459 4.020 0.651
C -2.477 1.154 -0.583
S 3.937 -1.015 2.044
C -1.109 3.884 -0.373
C 2.823 -0.483 0.707
H 2.998 -0.937 -1.440
H 1.525 -2.831 1.563
H 4.092 -3.292 1.254
H 1.098 -0.523 2.062
H 5.681 -2.476 1.280
C -3.929 -0.508 0.318
O 2.125 -2.460 -0.388
N -4.944 -0.140 -0.445
C 1.356 -0.752 1.024
H -1.861 -0.285 0.895
H 1.287 1.872 0.472
C 1.235 -2.228 0.699
C -0.192 1.826 -2.491
C -2.663 0.098 0.282

Structure: C[Si](C)(CO[C@H]1CO[C@@H]2NCS[C@@H]21)c1cc(NO)nnc1F

41
C14H20N4OSSi
N 3.057 2.891 0.774
H -5.040 2.034 0.106
N 2.199 0.757 0.623
H 2.640 2.987 -1.860
S -3.968 -0.394 -0.983
H 2.616 -3.450 2.118
C 0.281 -1.208 2.472
C -1.362 2.452 -0.413
H -3.004 -2.184 -2.144
C 2.544 1.874 -0.009
C -3.324 3.328 0.266
H 0.015 -2.064 3.094
H -0.180 -3.778 0.596
N -2.005 3.498 0.091
H 3.668 3.543 0.316
Si 1.229 -1.753 0.959
H -1.322 -1.017 0.113
H -0.634 -0.670 2.224
C -2.570 -1.357 -1.585
C -3.191 1.123 -0.570
C 2.817 -2.569 1.505
C -3.977 2.154 -0.045
H 1.042 -3.619 -0.651
H 0.910 -0.539 3.060
C -1.701 -1.869 -0.457
C 1.629 -0.245 -0.089
H 0.928 -0.954 -1.990
N -1.883 1.270 -0.761
H 3.408 -1.872 2.100
C 1.403 -0.143 -1.457
H -1.982 -0.736 -2.257
H -0.294 2.556 -0.562
H 3.418 -2.879 0.650
H -2.282 -2.510 0.218
H -3.867 4.171 0.672
C 0.302 -3.055 -0.079
C 1.777 1.032 -2.111
C 2.351 2.058 -1.389
O -0.643 -2.591 -1.043
H 1.613 1.145 -3.174
H 3.382 2.579 1.673

Structure: C[Si](C)(COCCSc1ccncn1)c1cccc(N)n1

39
C16H18N2OSSi
C 0.717 3.529 -0.191
C -0.198 -3.301 0.335
H -2.187 -3.664 -0.329
C 0.152 -1.212 1.559
H 0.601 -2.139 -2.842
H -1.666 2.253 -3.181
H -0.294 3.349 -3.326
C -2.042 -1.798 0.751
C 2.188 -1.005 -1.884
C 0.667 -2.415 1.024
H 1.070 3.099 0.746
H 0.708 0.592 2.624
C -1.525 -2.994 0.202
C -1.092 3.019 -2.660
H -1.541 0.469 3.036
N 2.341 -0.607 2.397
H 3.047 -1.652 -1.935
Si -0.391 2.331 -1.080
C 1.063 -0.351 2.228
H 2.480 -3.586 0.814
H -1.746 3.871 -2.467
H 3.872 -1.952 2.039
H 0.206 -4.214 -0.081
C -1.235 -0.912 1.420
C 2.817 -1.772 1.883
N 0.024 -0.231 -2.127
H 0.178 4.448 0.044
C 0.584 0.785 -1.504
H 1.583 3.794 -0.798
S 2.256 0.530 -1.147
H -2.169 0.806 -0.400
C -1.794 0.367 1.981
C -1.786 1.737 0.034
O -1.249 1.510 1.340
H -3.096 -1.576 0.640
C 0.923 -1.239 -2.342
C 2.044 -2.676 1.206
H -2.885 0.364 1.891
H -2.625 2.440 0.098

Structure: C[Si](C)(COCc1cccc2ccncc12)c1nccs1